**Geometry of COCC(=O)OCCl, C4H7ClO3, computed (isolated molecules, Å, at the energy minimum)**

Rotational constants (GHz): 2.733, 1.035, 0.870

15
C4H7ClO3
H -1.368 -0.438 -1.034
C -2.050 0.249 -0.530
H -0.234 1.556 1.828
O 1.048 0.237 -0.443
C 0.639 -0.071 0.813
O -1.344 1.250 0.181
C 2.153 -0.494 -0.907
H -2.700 -0.316 0.144
Cl 1.632 -2.038 -1.617
O 1.205 -0.844 1.533
H 2.606 0.093 -1.694
H 2.839 -0.725 -0.100
H -1.179 0.062 1.872
C -0.589 0.720 1.226
H -2.657 0.758 -1.272